Calculated heats of reaction (gas phase, 298.15 K, ±0.019 to 0.04 eV):

{"reaction": "Sc1ccnc(-c2ccccc2)n1 + ClCl = Sc1ccnc(-c2ccc(Cl)cc2)n1 + Cl", "heat_of_reaction_ev": -1.287}
{"reaction": "Sc1ccnc(-c2ccccc2)n1 + O[N+](=O)[O-] = O=[N+]([O-])c1cccc(-c2nccc(S)n2)c1 + O", "heat_of_reaction_ev": -1.326}
{"reaction": "Sc1ccnc(-c2ccccc2)n1 + O[N+](=O)[O-] = O=[N+]([O-])c1ccc(-c2nccc(S)n2)cc1 + O", "heat_of_reaction_ev": -1.318}
{"reaction": "Sc1ccnc(-c2ccccc2)n1 + ClCl = Sc1ccnc(-c2ccccc2Cl)n1 + Cl", "heat_of_reaction_ev": -1.064}
{"reaction": "Cc1ccc(CCP(C)C)cc1 + O[N+](=O)[O-] = Cc1ccc(CCP(C)C)cc1[N+](=O)[O-] + O", "heat_of_reaction_ev": -1.269}
{"reaction": "Cc1ccc(CCP(C)C)cc1 + ClCl = Cc1ccc(CCP(C)C)c(Cl)c1 + Cl", "heat_of_reaction_ev": -1.323}
{"reaction": "Cc1ccc(CCP(C)C)cc1 + C = CCc1ccc(C)cc1 + CP(C)C", "heat_of_reaction_ev": 0.102}
{"reaction": "Cc1ccc(CCP(C)C)cc1 + ClCl = Cc1ccc(C(Cl)CP(C)C)cc1 + Cl", "heat_of_reaction_ev": -1.333}
{"reaction": "C=Cc1cc(Cl)cc(C2CC2)c1 + Cl = CC(Cl)c1cc(Cl)cc(C2CC2)c1", "heat_of_reaction_ev": -0.614}
{"reaction": "C=Cc1cc(Cl)cc(C2CC2)c1 + Br = Clc1cc(CCBr)cc(C2CC2)c1", "heat_of_reaction_ev": -0.656}
{"reaction": "C=Cc1cc(Cl)cc(C2CC2)c1 + ClCl = C=Cc1cc(Cl)cc(C2CC2)c1Cl + Cl", "heat_of_reaction_ev": -1.196}
{"reaction": "C=Cc1cc(Cl)cc(C2CC2)c1 + O[N+](=O)[O-] = C=Cc1cc(Cl)cc(C2CC2)c1[N+](=O)[O-] + O", "heat_of_reaction_ev": -1.088}
{"reaction": "CSc1ccc(O)nn1 + O[N+](=O)[O-] = CSc1cc([N+](=O)[O-])c(O)nn1 + O", "heat_of_reaction_ev": -0.979}
{"reaction": "CSc1ccc(O)nn1 + ClCl = CSc1cc(Cl)c(O)nn1 + Cl", "heat_of_reaction_ev": -1.151}
{"reaction": "CSc1ccc(O)nn1 + ClCl = CSc1nnc(O)cc1Cl + Cl", "heat_of_reaction_ev": -1.214}
{"reaction": "CSc1ccc(O)nn1 + ClCl = Oc1ccc(SCCl)nn1 + Cl", "heat_of_reaction_ev": -1.099}
{"reaction": "[N-]=[N+]=CCF + ClCl = [N-]=[N+]=CC(F)Cl + Cl", "heat_of_reaction_ev": -1.231}
{"reaction": "[N-]=[N+]=CCF + C = C=[N+]=[N-] + CCF", "heat_of_reaction_ev": 0.121}
{"reaction": "[N-]=[N+]=CCF + C = CC=[N+]=[N-] + CF", "heat_of_reaction_ev": 0.292}
{"reaction": "[N-]=[N+]=CCF + O = OCCF + N#N", "heat_of_reaction_ev": -2.482}
{"reaction": "N#CCCc1ccncc1 + O[N+](=O)[O-] = N#CCCc1ccnc([N+](=O)[O-])c1 + O", "heat_of_reaction_ev": -1.242}
{"reaction": "N#CCCc1ccncc1 + C = CC#N + CCc1ccncc1", "heat_of_reaction_ev": 0.047}
{"reaction": "N#CCCc1ccncc1 + C = C#N + CCCc1ccncc1", "heat_of_reaction_ev": 0.384}
{"reaction": "N#CCCc1ccncc1 + O = NC(=O)CCc1ccncc1", "heat_of_reaction_ev": -0.803}